# Conformers of CN(C)c1nnn([C@H](c2nncs2)C(F)(F)F)n1 (computed, isolated molecules, atoms numbered as in the SMILES, hydrogens last, from a machine-learned potential, ±0.004 eV)

conformer: shape | ΔE (eV)
1: C1-N2-C4-N5 -23°; N6-N7-C8-C9 -124°; N7-C8-C9-N10 131°; N7-C8-C14-F15 -53° | 0.000
2: C1-N2-C4-N5 166°; N6-N7-C8-C9 -125°; N7-C8-C9-N10 130°; N7-C8-C14-F15 -172° | 0.003
3: C1-N2-C4-N5 166°; N6-N7-C8-C9 50°; N7-C8-C9-N10 130°; N7-C8-C14-F15 -55° | 0.034
4: C1-N2-C4-N5 -165°; N6-N7-C8-C9 49°; N7-C8-C9-N10 129°; N7-C8-C14-F15 -54° | 0.036